**Calculated conformers (gas phase, atoms numbered as in the SMILES, hydrogens last, ±0.4 kJ/mol)**

OC[C@@H]1C[N@]1[SiH3]

{"conformer": "1", "shape": "H7-O1-C2-C3 -58°; O1-C2-C3-C4 153°", "energy_above_the_lowest_kj_per_mol": 0.0}
{"conformer": "2", "shape": "H7-O1-C2-C3 -180°; O1-C2-C3-C4 139°", "energy_above_the_lowest_kj_per_mol": 0.6}
{"conformer": "3", "shape": "H7-O1-C2-C3 160°; O1-C2-C3-C4 27°", "energy_above_the_lowest_kj_per_mol": 1.9}
{"conformer": "4", "shape": "H7-O1-C2-C3 73°; O1-C2-C3-C4 18°", "energy_above_the_lowest_kj_per_mol": 2.5}
{"conformer": "5", "shape": "H7-O1-C2-C3 58°; O1-C2-C3-C4 -91°", "energy_above_the_lowest_kj_per_mol": 2.7}

C[Si](C)(C)C[C@@H](O)[C@@H](O)C(=O)O

{"conformer": "1", "shape": "C1-Si2-C5-C6 41°; Si2-C5-C6-O7 50°; C5-C6-O7-H25 73°; C5-C6-C8-O9 -69°; C6-C8-O9-H27 115°; hydrogen bond O7-H···O9 2.24 Å; hydrogen bond O9-H···O11 2.08 Å", "energy_above_the_lowest_kj_per_mol": 0.0}
{"conformer": "2", "shape": "C1-Si2-C5-C6 159°; Si2-C5-C6-O7 56°; C5-C6-O7-H25 -178°; C5-C6-C8-O9 171°; C6-C8-O9-H27 127°; hydrogen bond O9-H···O11 2.01 Å", "energy_above_the_lowest_kj_per_mol": 2.9}
{"conformer": "3", "shape": "C1-Si2-C5-C6 -47°; Si2-C5-C6-O7 75°; C5-C6-O7-H25 -58°; C5-C6-C8-O9 54°; C6-C8-O9-H27 133°; hydrogen bond O9-H···O11 1.98 Å; hydrogen bond O12-H···O7 1.77 Å", "energy_above_the_lowest_kj_per_mol": 3.6}
{"conformer": "4", "shape": "C1-Si2-C5-C6 78°; Si2-C5-C6-O7 174°; C5-C6-O7-H25 41°; C5-C6-C8-O9 178°; C6-C8-O9-H27 33°; hydrogen bond O9-H···O7 2.13 Å; hydrogen bond O12-H···O9 1.90 Å", "energy_above_the_lowest_kj_per_mol": 8.3}
{"conformer": "5", "shape": "C1-Si2-C5-C6 84°; Si2-C5-C6-O7 173°; C5-C6-O7-H25 62°; C5-C6-C8-O9 -178°; C6-C8-O9-H27 36°; hydrogen bond O7-H···O11 2.12 Å; hydrogen bond O9-H···O7 2.14 Å", "energy_above_the_lowest_kj_per_mol": 9.0}

C[Si](C)(C)C[C@@H](O)[C@H](O)C(=O)O

{"conformer": "1", "shape": "C1-Si2-C5-C6 -80°; Si2-C5-C6-O7 52°; C5-C6-O7-H25 67°; C5-C6-C8-O9 -63°; C6-C8-O9-H27 -127°; hydrogen bond O9-H···O11 2.04 Å", "energy_above_the_lowest_kj_per_mol": 0.0}
{"conformer": "2", "shape": "C1-Si2-C5-C6 160°; Si2-C5-C6-O7 52°; C5-C6-O7-H25 169°; C5-C6-C8-O9 -169°; C6-C8-O9-H27 -103°; hydrogen bond O7-H···O9 2.12 Å; hydrogen bond O9-H···O11 2.08 Å", "energy_above_the_lowest_kj_per_mol": 3.5}
{"conformer": "3", "shape": "C1-Si2-C5-C6 90°; Si2-C5-C6-O7 173°; C5-C6-O7-H25 -43°; C5-C6-C8-O9 70°; C6-C8-O9-H27 -136°; hydrogen bond O9-H···O11 2.02 Å; hydrogen bond O12-H···O7 1.82 Å", "energy_above_the_lowest_kj_per_mol": 4.1}
{"conformer": "4", "shape": "C1-Si2-C5-C6 40°; Si2-C5-C6-O7 55°; C5-C6-O7-H25 -159°; C5-C6-C8-O9 -64°; C6-C8-O9-H27 -34°; hydrogen bond O9-H···O7 2.21 Å; hydrogen bond O12-H···O9 1.95 Å", "energy_above_the_lowest_kj_per_mol": 6.3}
{"conformer": "5", "shape": "C1-Si2-C5-C6 -80°; Si2-C5-C6-O7 53°; C5-C6-O7-H25 -179°; C5-C6-C8-O9 -68°; C6-C8-O9-H27 -37°; hydrogen bond O7-H···O11 2.04 Å; hydrogen bond O9-H···O7 2.18 Å", "energy_above_the_lowest_kj_per_mol": 7.9}

C#CC(=C)/C=C/B(O)O

{"conformer": "1", "shape": "C2-C3-C5-C6 0°; C5-C6-B7-O8 0°; C6-B7-O8-H15 -180°; C6-B7-O9-H16 0°", "energy_above_the_lowest_kj_per_mol": 0.0}
{"conformer": "2", "shape": "C2-C3-C5-C6 0°; C5-C6-B7-O8 2°; C6-B7-O8-H15 1°; C6-B7-O9-H16 -180°", "energy_above_the_lowest_kj_per_mol": 3.7}
{"conformer": "3", "shape": "C2-C3-C5-C6 1°; C5-C6-B7-O8 0°; C6-B7-O8-H15 -180°; C6-B7-O9-H16 180°", "energy_above_the_lowest_kj_per_mol": 11.4}

C#CC(=C)/C=C\B(O)O

{"conformer": "1", "shape": "C2-C3-C5-C6 5°; C5-C6-B7-O8 3°; C6-B7-O8-H15 -3°; C6-B7-O9-H16 -180°", "energy_above_the_lowest_kj_per_mol": 0.0}
{"conformer": "2", "shape": "C2-C3-C5-C6 -134°; C5-C6-B7-O8 -165°; C6-B7-O8-H15 2°; C6-B7-O9-H16 -4°", "energy_above_the_lowest_kj_per_mol": 13.4}
{"conformer": "3", "shape": "C2-C3-C5-C6 138°; C5-C6-B7-O8 152°; C6-B7-O8-H15 -3°; C6-B7-O9-H16 -178°", "energy_above_the_lowest_kj_per_mol": 14.9}
{"conformer": "4", "shape": "C2-C3-C5-C6 1°; C5-C6-B7-O8 92°; C6-B7-O8-H15 176°; C6-B7-O9-H16 -176°", "energy_above_the_lowest_kj_per_mol": 20.1}

C[C@@H](Oc1ncc(C(=O)Nc2ncno2)c(C=O)n1)OC(F)(F)F

{"conformer": "1", "shape": "C1-C2-O3-C4 -93°; C2-O3-C4-N5 6°; C6-C7-C8-O9 12°; C7-C8-N10-C11 -179°; C8-N10-C11-N12 178°; hydrogen bond N10-H···O18 1.73 Å", "energy_above_the_lowest_kj_per_mol": 0.0}
{"conformer": "2", "shape": "C1-C2-O3-C4 -91°; C2-O3-C4-N5 -176°; C6-C7-C8-O9 56°; C7-C8-N10-C11 -1°; C8-N10-C11-N12 -3°", "energy_above_the_lowest_kj_per_mol": 0.2}
{"conformer": "3", "shape": "C1-C2-O3-C4 -90°; C2-O3-C4-N5 5°; C6-C7-C8-O9 -11°; C7-C8-N10-C11 -179°; C8-N10-C11-N12 3°; hydrogen bond N10-H···O18 1.72 Å", "energy_above_the_lowest_kj_per_mol": 3.6}
{"conformer": "4", "shape": "C1-C2-O3-C4 -165°; C2-O3-C4-N5 9°; C6-C7-C8-O9 61°; C7-C8-N10-C11 -10°; C8-N10-C11-N12 -169°", "energy_above_the_lowest_kj_per_mol": 3.7}
{"conformer": "5", "shape": "C1-C2-O3-C4 -166°; C2-O3-C4-N5 -172°; C6-C7-C8-O9 15°; C7-C8-N10-C11 -180°; C8-N10-C11-N12 0°; hydrogen bond N10-H···O18 1.74 Å", "energy_above_the_lowest_kj_per_mol": 5.6}